# Geometry (calculated, gas phase, Å, at the energy minimum)

35
C16H12N4O3
H 0.4877 -7.9732 -0.8362
C 0.8353 3.4911 -0.3835
C 0.4954 -4.7221 0.1197
H -1.5923 -6.1025 2.4070
N 1.9789 -0.6254 -0.6926
O 1.8172 0.7945 -0.7439
C -2.0586 5.9576 -0.4873
H -1.8727 3.8734 -0.9191
C 1.1440 -3.4448 -0.3073
H -3.1123 5.9808 -0.7247
N -0.0826 -0.0122 0.0539
O 2.0302 3.5042 -0.5438
H -0.8439 2.3616 0.0715
H -1.9528 8.0478 -0.0212
N 0.1073 2.3104 -0.2496
N 0.4496 -2.3036 0.0538
C 0.6015 1.0365 -0.2954
O 2.1807 -3.4096 -0.9258
C 0.8234 -1.0074 -0.2169
H 1.7264 5.8592 0.2806
C 0.6658 5.9025 0.0796
C 0.8128 -5.8690 -0.6068
H -0.4839 -2.3936 0.4138
H 0.4692 7.9964 0.4818
H 1.5036 -5.7813 -1.4329
C -0.9300 -6.0364 1.5559
C -0.0409 7.0919 0.1838
C 0.2469 -7.0888 -0.2642
C -0.6263 -7.1737 0.8166
C -1.4037 7.1202 -0.0983
H -1.0627 -8.1248 1.0865
C -0.3733 -4.8109 1.2072
H -0.5931 -3.9412 1.8122
C -1.3556 4.7620 -0.5819
C 0.0087 4.7303 -0.2925

Structure: O=C(Nc1noc(NC(=O)c2ccccc2)n1)c1ccccc1